**Bonds broken and formed (computed, gas phase, 298.15 K, bond dissociation enthalpies in kcal/mol, from a machine-learned potential, ±0.6 kcal/mol)**

CC1CC(C(F)(F)F)C(=O)O1 + N (ammonia) → NC(F)(F)F + CC1CCC(=O)O1
Broken: C-C in CC1CC(C(F)(F)F)C(=O)O1 91.7, N-H in N (ammonia) 107.2
Formed: C-N in NC(F)(F)F 104.3, C-H in CC1CCC(=O)O1 95.4
ΔH = 198.9 - 199.7 = -0.8 kcal/mol

O=C(CC1CO1)N=Cc1ccc(Cl)cc1 + Br (hydrogen bromide) → O=C(Br)CC1CO1 + N=Cc1ccc(Cl)cc1
Broken: C-N in O=C(CC1CO1)N=Cc1ccc(Cl)cc1 79.4, Br-H in Br (hydrogen bromide) 87.2
Formed: C-Br in O=C(Br)CC1CO1 69.3, N-H in N=Cc1ccc(Cl)cc1 91.8
ΔH = 166.6 - 161.1 = 5.5 kcal/mol

O=Cc1ccnc(C(=O)O)n1 + OO (hydrogen peroxide) → O=C(O)c1ccnc(C(=O)O)n1 + O (water)
Broken: C-H in O=Cc1ccnc(C(=O)O)n1 94.5, O-O in OO (hydrogen peroxide) 50.1
Formed: C-O in O=C(O)c1ccnc(C(=O)O)n1 113.8, H-O in O (water) 118.6
ΔH = 144.6 - 232.4 = -87.8 kcal/mol